Torsional profiles, computed (isolated molecules, the rest relaxed at each angle, atoms numbered as in the SMILES, hydrogens last, machine-learned potential, ±0.1 kcal/mol):

C#CCC1CCCCC1:

| C2-C3-C4-C5 angle (degrees) | relative energy (kcal/mol) |
| --- | --- |
| -120 | 3.8 |
| -60 | 0.0 |
| 0 | 5.0 |
| 60 | 0.0 |
| 120 | 3.8 |
| 180 | 0.2 |

C=CC(=O)C1CC1:

| C1-C2-C3-O4 angle (degrees) | relative energy (kcal/mol) |
| --- | --- |
| -120 | 3.0 |
| -60 | 3.2 |
| 0 | 0.0 |
| 60 | 3.2 |
| 120 | 3.0 |
| 180 | 0.0 |

C=C=CCc1ccc(F)cc1:

| C2-C3-C4-C5 angle (degrees) | relative energy (kcal/mol) |
| --- | --- |
| -120 | 0.0 |
| -60 | 1.9 |
| 0 | 0.0 |
| 60 | 1.9 |
| 120 | 0.0 |
| 180 | 2.1 |

NCC(F)(F)F:

| N1-C2-C3-F4 angle (degrees) | relative energy (kcal/mol) |
| --- | --- |
| -120 | 4.2 |
| -60 | 0.0 |
| 0 | 4.2 |
| 60 | 0.0 |
| 120 | 4.2 |
| 180 | 0.0 |

C[C@@H](Cl)c1ccc(C#N)cc1:

| C1-C2-C4-C5 angle (degrees) | relative energy (kcal/mol) |
| --- | --- |
| -120 | 1.1 |
| -60 | 0.0 |
| 0 | 0.9 |
| 60 | 1.1 |
| 120 | 0.0 |
| 180 | 0.9 |